Bond dissociation enthalpies (calculated, isolated molecules, 298.15 K, from a machine-learned potential, ±2 kJ/mol):

**O=C(O)c1cnsn1**

{"bond": "C-H", "radicals_formed": "O=C(O)c1[c]nsn1 + [H]", "bond_dissociation_enthalpy_kj_per_mol": 481.4}
{"bond": "O-H", "radicals_formed": "[O]C(=O)c1cnsn1 + [H]", "bond_dissociation_enthalpy_kj_per_mol": 466.1}
{"bond": "C-O", "radicals_formed": "O=[C]c1cnsn1 + [OH]", "bond_dissociation_enthalpy_kj_per_mol": 460.8}
{"bond": "C-C", "radicals_formed": "O=[C]O + [c]1cnsn1", "bond_dissociation_enthalpy_kj_per_mol": 434.9}

**C#Cc1ccccc1Cl**

{"bond": "C-C", "radicals_formed": "[C]#C + Clc1[c]cccc1", "bond_dissociation_enthalpy_kj_per_mol": 586.8}
{"bond": "C-H", "radicals_formed": "[C]#Cc1ccccc1Cl + [H]", "bond_dissociation_enthalpy_kj_per_mol": 550.1}
{"bond": "C-H", "radicals_formed": "C#Cc1ccc[c]c1Cl + [H]", "bond_dissociation_enthalpy_kj_per_mol": 479.1}
{"bond": "C-H", "radicals_formed": "C#Cc1[c]cccc1Cl + [H]", "bond_dissociation_enthalpy_kj_per_mol": 477.2}
{"bond": "C-H", "radicals_formed": "C#Cc1c[c]ccc1Cl + [H]", "bond_dissociation_enthalpy_kj_per_mol": 475.1}
{"bond": "C-H", "radicals_formed": "C#Cc1cc[c]cc1Cl + [H]", "bond_dissociation_enthalpy_kj_per_mol": 473.4}
{"bond": "C-Cl", "radicals_formed": "C#Cc1[c]cccc1 + [Cl]", "bond_dissociation_enthalpy_kj_per_mol": 405.9}

**N#Cc1ccc(CCC(N)=O)cc1**

{"bond": "C-C", "radicals_formed": "[C]#N + NC(=O)CCc1cc[c]cc1", "bond_dissociation_enthalpy_kj_per_mol": 562.9}
{"bond": "C-H", "radicals_formed": "N#Cc1[c]cc(CCC(N)=O)cc1 + [H]", "bond_dissociation_enthalpy_kj_per_mol": 478.0}
{"bond": "C-H", "radicals_formed": "N#Cc1c[c]c(CCC(N)=O)cc1 + [H]", "bond_dissociation_enthalpy_kj_per_mol": 472.4}
{"bond": "N-H", "radicals_formed": "N#Cc1ccc(CCC([NH])=O)cc1 + [H]", "bond_dissociation_enthalpy_kj_per_mol": 471.4}
{"bond": "C-C", "radicals_formed": "N#Cc1cc[c]cc1 + [CH2]CC(N)=O", "bond_dissociation_enthalpy_kj_per_mol": 438.3}
{"bond": "C-N", "radicals_formed": "N#Cc1ccc(CC[C]=O)cc1 + [NH2]", "bond_dissociation_enthalpy_kj_per_mol": 417.5}
{"bond": "C-H", "radicals_formed": "N#Cc1ccc(C[CH]C(N)=O)cc1 + [H]", "bond_dissociation_enthalpy_kj_per_mol": 396.5}
{"bond": "C-H", "radicals_formed": "N#Cc1ccc([CH]CC(N)=O)cc1 + [H]", "bond_dissociation_enthalpy_kj_per_mol": 371.7}
{"bond": "C-C", "radicals_formed": "[CH2]Cc1ccc(C#N)cc1 + N[C]=O", "bond_dissociation_enthalpy_kj_per_mol": 371.0}
{"bond": "C-C", "radicals_formed": "[CH2]c1ccc(C#N)cc1 + [CH2]C(N)=O", "bond_dissociation_enthalpy_kj_per_mol": 312.9}

**C#CC(C=C)NC(=O)c1ccccc1**

{"bond": "C-H", "radicals_formed": "[C]#CC(C=C)NC(=O)c1ccccc1 + [H]", "bond_dissociation_enthalpy_kj_per_mol": 558.3}
{"bond": "C-H", "radicals_formed": "C#CC(C=C)NC(=O)c1c[c]ccc1 + [H]", "bond_dissociation_enthalpy_kj_per_mol": 472.3}
{"bond": "C-H", "radicals_formed": "C#CC(C=C)NC(=O)c1cc[c]cc1 + [H]", "bond_dissociation_enthalpy_kj_per_mol": 472.3}
{"bond": "C-H", "radicals_formed": "[CH]=CC(C#C)NC(=O)c1ccccc1 + [H]", "bond_dissociation_enthalpy_kj_per_mol": 467.4}
{"bond": "C-H", "radicals_formed": "C#CC(C=C)NC(=O)c1[c]cccc1 + [H]", "bond_dissociation_enthalpy_kj_per_mol": 464.2}
{"bond": "C-H", "radicals_formed": "C#CC([C]=C)NC(=O)c1ccccc1 + [H]", "bond_dissociation_enthalpy_kj_per_mol": 463.0}
{"bond": "N-H", "radicals_formed": "C#CC(C=C)[N]C(=O)c1ccccc1 + [H]", "bond_dissociation_enthalpy_kj_per_mol": 449.6}
{"bond": "C-C", "radicals_formed": "[C]#C + C=C[CH]NC(=O)c1ccccc1", "bond_dissociation_enthalpy_kj_per_mol": 426.4}
{"bond": "C-C", "radicals_formed": "C#CC(C=C)N[C]=O + [c]1ccccc1", "bond_dissociation_enthalpy_kj_per_mol": 425.1}
{"bond": "C-N", "radicals_formed": "C#CC([NH])C=C + O=[C]c1ccccc1", "bond_dissociation_enthalpy_kj_per_mol": 405.6}
{"bond": "C-C", "radicals_formed": "C#C[CH]NC(=O)c1ccccc1 + [CH]=C", "bond_dissociation_enthalpy_kj_per_mol": 344.1}
{"bond": "C-H", "radicals_formed": "C#C[C](C=C)NC(=O)c1ccccc1 + [H]", "bond_dissociation_enthalpy_kj_per_mol": 320.5}
{"bond": "C-N", "radicals_formed": "C#C[CH]C=C + [NH]C(=O)c1ccccc1", "bond_dissociation_enthalpy_kj_per_mol": 297.6}

**CP(C)CC(=NO)c1ccccc1**

{"bond": "C-H", "radicals_formed": "CP(C)CC(=NO)c1cc[c]cc1 + [H]", "bond_dissociation_enthalpy_kj_per_mol": 472.7}
{"bond": "C-H", "radicals_formed": "CP(C)CC(=NO)c1c[c]ccc1 + [H]", "bond_dissociation_enthalpy_kj_per_mol": 471.3}
{"bond": "C-H", "radicals_formed": "CP(C)CC(=NO)c1[c]cccc1 + [H]", "bond_dissociation_enthalpy_kj_per_mol": 466.3}
{"bond": "C-C", "radicals_formed": "CP(C)C[C]=NO + [c]1ccccc1", "bond_dissociation_enthalpy_kj_per_mol": 460.5}
{"bond": "C-H", "radicals_formed": "[CH2]P(C)CC(=NO)c1ccccc1 + [H]", "bond_dissociation_enthalpy_kj_per_mol": 411.4}
{"bond": "C-C", "radicals_formed": "[CH2]P(C)C + ON=[C]c1ccccc1", "bond_dissociation_enthalpy_kj_per_mol": 379.8}
{"bond": "C-H", "radicals_formed": "CP(C)[CH]C(=NO)c1ccccc1 + [H]", "bond_dissociation_enthalpy_kj_per_mol": 364.3}
{"bond": "O-H", "radicals_formed": "CP(C)CC(=N[O])c1ccccc1 + [H]", "bond_dissociation_enthalpy_kj_per_mol": 350.5}
{"bond": "C-P", "radicals_formed": "[CH3] + C[P]CC(=NO)c1ccccc1", "bond_dissociation_enthalpy_kj_per_mol": 309.0}
{"bond": "N-O", "radicals_formed": "CP(C)CC(=[N])c1ccccc1 + [OH]", "bond_dissociation_enthalpy_kj_per_mol": 263.5}
{"bond": "C-P", "radicals_formed": "C[P]C + [CH2]C(=NO)c1ccccc1", "bond_dissociation_enthalpy_kj_per_mol": 259.8}

**C=CCOCS(C)(=O)=O**

{"bond": "C-H", "radicals_formed": "[CH]=CCOCS(C)(=O)=O + [H]", "bond_dissociation_enthalpy_kj_per_mol": 467.5}
{"bond": "C-H", "radicals_formed": "C=[C]COCS(C)(=O)=O + [H]", "bond_dissociation_enthalpy_kj_per_mol": 458.1}
{"bond": "C-H", "radicals_formed": "[CH2]S(=O)(=O)COCC=C + [H]", "bond_dissociation_enthalpy_kj_per_mol": 439.8}
{"bond": "C-C", "radicals_formed": "[CH]=C + [CH2]OCS(C)(=O)=O", "bond_dissociation_enthalpy_kj_per_mol": 415.8}
{"bond": "C-H", "radicals_formed": "C=CCO[CH]S(C)(=O)=O + [H]", "bond_dissociation_enthalpy_kj_per_mol": 405.6}
{"bond": "C-O", "radicals_formed": "C=CC[O] + [CH2]S(C)(=O)=O", "bond_dissociation_enthalpy_kj_per_mol": 367.9}
{"bond": "C-H", "radicals_formed": "C=C[CH]OCS(C)(=O)=O + [H]", "bond_dissociation_enthalpy_kj_per_mol": 346.7}
{"bond": "C-O", "radicals_formed": "[CH2]C=C + CS(=O)(=O)C[O]", "bond_dissociation_enthalpy_kj_per_mol": 309.3}
{"bond": "C-S", "radicals_formed": "C=CCOC[S](=O)=O + [CH3]", "bond_dissociation_enthalpy_kj_per_mol": 297.3}
{"bond": "C-S", "radicals_formed": "[CH2]OCC=C + C[S](=O)=O", "bond_dissociation_enthalpy_kj_per_mol": 284.4}

**COC(=O)CC=Cc1cccc(C)c1**

{"bond": "C-C", "radicals_formed": "[CH]=CCC(=O)OC + Cc1c[c]ccc1", "bond_dissociation_enthalpy_kj_per_mol": 488.1}
{"bond": "C-H", "radicals_formed": "COC(=O)CC=Cc1cc[c]c(C)c1 + [H]", "bond_dissociation_enthalpy_kj_per_mol": 471.8}
{"bond": "C-H", "radicals_formed": "COC(=O)CC=Cc1[c]ccc(C)c1 + [H]", "bond_dissociation_enthalpy_kj_per_mol": 471.2}
{"bond": "C-H", "radicals_formed": "COC(=O)CC=Cc1c[c]cc(C)c1 + [H]", "bond_dissociation_enthalpy_kj_per_mol": 470.7}
{"bond": "C-H", "radicals_formed": "COC(=O)CC=Cc1[c]c(C)ccc1 + [H]", "bond_dissociation_enthalpy_kj_per_mol": 469.5}
{"bond": "C-H", "radicals_formed": "COC(=O)C[C]=Cc1cccc(C)c1 + [H]", "bond_dissociation_enthalpy_kj_per_mol": 458.9}
{"bond": "C-H", "radicals_formed": "COC(=O)CC=[C]c1cccc(C)c1 + [H]", "bond_dissociation_enthalpy_kj_per_mol": 437.7}
{"bond": "C-C", "radicals_formed": "COC(=O)CC=Cc1c[c]ccc1 + [CH3]", "bond_dissociation_enthalpy_kj_per_mol": 431.6}
{"bond": "C-O", "radicals_formed": "C[O] + Cc1cccc(C=CC[C]=O)c1", "bond_dissociation_enthalpy_kj_per_mol": 418.5}
{"bond": "C-H", "radicals_formed": "[CH2]OC(=O)CC=Cc1cccc(C)c1 + [H]", "bond_dissociation_enthalpy_kj_per_mol": 415.9}
{"bond": "C-C", "radicals_formed": "[CH2]C(=O)OC + [CH]=Cc1cccc(C)c1", "bond_dissociation_enthalpy_kj_per_mol": 405.3}
{"bond": "C-H", "radicals_formed": "[CH2]c1cccc(C=CCC(=O)OC)c1 + [H]", "bond_dissociation_enthalpy_kj_per_mol": 374.6}
{"bond": "C-O", "radicals_formed": "[CH3] + Cc1cccc(C=CCC([O])=O)c1", "bond_dissociation_enthalpy_kj_per_mol": 366.5}
{"bond": "C-H", "radicals_formed": "COC(=O)[CH]C=Cc1cccc(C)c1 + [H]", "bond_dissociation_enthalpy_kj_per_mol": 320.9}
{"bond": "C-C", "radicals_formed": "CO[C]=O + [CH2]C=Cc1cccc(C)c1", "bond_dissociation_enthalpy_kj_per_mol": 310.3}

**CC(C)(C)N1CCCC1**

{"bond": "C-H", "radicals_formed": "[CH2]C(C)(C)N1CCCC1 + [H]", "bond_dissociation_enthalpy_kj_per_mol": 426.7}
{"bond": "C-H", "radicals_formed": "CC(C)(C)N1C[CH]CC1 + [H]", "bond_dissociation_enthalpy_kj_per_mol": 406.6}
{"bond": "C-H", "radicals_formed": "CC(C)(C)N1[CH]CCC1 + [H]", "bond_dissociation_enthalpy_kj_per_mol": 373.4}
{"bond": "C-C", "radicals_formed": "[CH3] + C[C](C)N1CCCC1", "bond_dissociation_enthalpy_kj_per_mol": 336.6}
{"bond": "C-N", "radicals_formed": "C[C](C)C + C1CC[N]C1", "bond_dissociation_enthalpy_kj_per_mol": 309.5}